Enthalpies of homolysis of CSC1CCC(S(C)(=O)=O)CC1, calculated (gas phase, 298.15 K, machine-learned potential, ±0.5 kcal/mol)

bond	radicals formed	enthalpy of homolysis (kcal/mol)
C-H	[CH2]S(=O)(=O)C1CCC(SC)CC1 + [H]	104.3
C-H	CSC1[CH]CC(S(C)(=O)=O)CC1 + [H]	100.0
C-H	CSC1C[CH]C(S(C)(=O)=O)CC1 + [H]	98.2
C-H	CSC1CC[C](S(C)(=O)=O)CC1 + [H]	97.5
C-H	[CH2]SC1CCC(S(C)(=O)=O)CC1 + [H]	93.5
C-H	CS[C]1CCC(S(C)(=O)=O)CC1 + [H]	92.7
C-S	[CH3] + CS(=O)(=O)C1CCC([S])CC1	74.0
C-S	C[S] + CS(=O)(=O)C1CC[CH]CC1	72.8
C-S	CSC1CC[CH]CC1 + C[S](=O)=O	72.3
C-S	CSC1CCC([S](=O)=O)CC1 + [CH3]	71.2